# Vibrations, computed (gas phase, harmonic)

## CO[C@H](C[C@H]1CCc2cnnnc21)[C@H](C)[C@]1(C)C[C@@H]1C/C=N\O, C17H26N4O2

Vibrational wavenumbers, cm⁻¹: 9, 22, 29, 43, 48, 69, 77, 98, 114, 123, 148, 154, 160, 185, 211, 217, 237, 252, 268, 275, 283, 303, 323, 346, 366, 376, 394, 427, 440, 448, 458, 477, 526, 534, 546, 583, 603, 635, 678, 688, 736, 774, 782, 805, 822, 866, 875, 893, 896, 908, 918, 920, 933, 942, 951, 964, 974, 997, 1003, 1006, 1024, 1042, 1056, 1077, 1082, 1087, 1102, 1122, 1123, 1129, 1157, 1170, 1176, 1182, 1183, 1192, 1220, 1226, 1237, 1250, 1258, 1278, 1288, 1298, 1308, 1321, 1325, 1337, 1344, 1347, 1357, 1368, 1372, 1387, 1404, 1407, 1417, 1430, 1437, 1443, 1475, 1483, 1484, 1484, 1495, 1500, 1503, 1505, 1507, 1516, 1518, 1528, 1578, 1625, 1709, 3008, 3016, 3023, 3029, 3031, 3041, 3042, 3048, 3066, 3080, 3081, 3099, 3103, 3104, 3108, 3116, 3118, 3123, 3126, 3131, 3140, 3155, 3177, 3188, 3212, 3848
Zero-point energy: 1101.9 kJ/mol
Entropy at 298.15 K (vibrations below 60 cm^-1 counted as 60): 669.6 J/(mol K)
Rotational constants (GHz): 0.653, 0.112, 0.109

## CO[C@H](C[C@H]1CCc2cnnnc21)[C@@H](C)[C@@]1(C)C[C@@H]1C/C=N\O, C17H26N4O2

Vibrational wavenumbers, cm⁻¹: 23, 32, 41, 59, 71, 74, 85, 94, 109, 130, 144, 159, 172, 194, 204, 214, 218, 241, 256, 262, 277, 309, 339, 359, 366, 402, 424, 439, 447, 460, 478, 513, 530, 540, 550, 584, 620, 635, 667, 690, 737, 789, 790, 802, 829, 859, 878, 884, 898, 905, 919, 931, 937, 943, 951, 971, 979, 982, 990, 994, 1026, 1052, 1060, 1067, 1082, 1090, 1113, 1123, 1129, 1135, 1150, 1163, 1179, 1183, 1185, 1194, 1212, 1230, 1247, 1255, 1269, 1273, 1280, 1297, 1303, 1320, 1322, 1334, 1341, 1343, 1355, 1366, 1370, 1385, 1396, 1416, 1425, 1430, 1431, 1442, 1476, 1480, 1481, 1484, 1496, 1500, 1502, 1504, 1513, 1515, 1517, 1522, 1578, 1627, 1694, 2977, 2992, 3003, 3024, 3032, 3037, 3044, 3045, 3051, 3057, 3067, 3086, 3098, 3108, 3116, 3119, 3120, 3125, 3128, 3130, 3134, 3185, 3186, 3189, 3228, 3807
Zero-point energy: 1102.5 kJ/mol
Entropy at 298.15 K (vibrations below 60 cm^-1 counted as 60): 664.6 J/(mol K)
Rotational constants (GHz): 0.321, 0.213, 0.150

## CO[C@H](C[C@@H]1CCc2cnnnc21)[C@H](C)[C@]1(C)C[C@H]1C/C=N/O, C17H26N4O2

Vibrational wavenumbers, cm⁻¹: 16, 39, 41, 53, 65, 71, 79, 114, 118, 142, 154, 160, 168, 183, 202, 218, 237, 247, 276, 288, 309, 331, 337, 351, 354, 372, 390, 397, 408, 445, 446, 454, 511, 526, 535, 566, 591, 596, 622, 642, 703, 775, 794, 799, 821, 874, 875, 893, 896, 916, 940, 944, 953, 954, 962, 978, 987, 992, 1021, 1029, 1048, 1052, 1066, 1070, 1077, 1086, 1113, 1123, 1131, 1138, 1156, 1168, 1179, 1182, 1186, 1188, 1213, 1227, 1234, 1241, 1255, 1267, 1280, 1281, 1291, 1304, 1318, 1324, 1338, 1349, 1354, 1373, 1382, 1402, 1409, 1422, 1424, 1429, 1442, 1444, 1476, 1481, 1483, 1486, 1495, 1499, 1500, 1504, 1509, 1515, 1520, 1527, 1575, 1629, 1703, 3002, 3013, 3027, 3028, 3030, 3035, 3038, 3042, 3054, 3060, 3061, 3104, 3105, 3106, 3107, 3111, 3122, 3126, 3127, 3129, 3133, 3134, 3138, 3190, 3231, 3837
Zero-point energy: 1101.3 kJ/mol
Entropy at 298.15 K (vibrations below 60 cm^-1 counted as 60): 663.8 J/(mol K)
Rotational constants (GHz): 0.357, 0.224, 0.182

## CO[C@H](C[C@H]1N[C@@]1(C)C(F)F)c1nnc[nH]1, C9H14F2N4O

Vibrational wavenumbers, cm⁻¹: 32, 43, 55, 59, 77, 97, 138, 159, 167, 193, 229, 238, 256, 264, 287, 333, 378, 464, 481, 510, 530, 564, 598, 620, 679, 702, 754, 785, 844, 860, 893, 964, 972, 991, 1007, 1021, 1029, 1038, 1053, 1083, 1100, 1106, 1115, 1134, 1151, 1161, 1188, 1197, 1238, 1246, 1258, 1306, 1326, 1349, 1351, 1380, 1384, 1387, 1425, 1446, 1450, 1480, 1484, 1492, 1499, 1502, 1516, 1529, 1536, 1584, 3012, 3022, 3046, 3059, 3075, 3111, 3127, 3130, 3133, 3138, 3151, 3279, 3516, 3668
Zero-point energy: 635.4 kJ/mol
Entropy at 298.15 K (vibrations below 60 cm^-1 counted as 60): 537.6 J/(mol K)
Rotational constants (GHz): 0.861, 0.312, 0.264

## CO[C@H](C/C=C(/F)Cl)N(O)[C@H](O)N[C@H]1CC[C@H](NO)C1, C11H21ClFN3O4

Vibrational wavenumbers, cm⁻¹: 12, 14, 37, 40, 54, 55, 60, 80, 114, 130, 137, 158, 182, 197, 219, 224, 249, 284, 295, 314, 332, 346, 374, 398, 424, 435, 449, 464, 494, 510, 512, 515, 541, 586, 617, 644, 668, 721, 734, 779, 825, 847, 865, 874, 883, 914, 928, 929, 939, 973, 1009, 1044, 1047, 1072, 1086, 1090, 1111, 1116, 1122, 1129, 1144, 1163, 1165, 1179, 1191, 1220, 1223, 1238, 1256, 1266, 1289, 1303, 1308, 1315, 1331, 1336, 1347, 1359, 1368, 1370, 1388, 1391, 1405, 1409, 1460, 1466, 1479, 1486, 1487, 1490, 1494, 1498, 1498, 1510, 1523, 1734, 3020, 3031, 3033, 3033, 3037, 3049, 3049, 3066, 3069, 3098, 3112, 3118, 3126, 3130, 3151, 3200, 3449, 3528, 3657, 3723, 3839
Zero-point energy: 896.0 kJ/mol
Entropy at 298.15 K (vibrations below 60 cm^-1 counted as 60): 649.0 J/(mol K)
Rotational constants (GHz): 0.390, 0.188, 0.142

## CO[C@H](C/C=C(/F)Cl)N(O)[C@H](O)N[C@@H]1CC[C@@H](NO)C1, C11H21ClFN3O4

Vibrational wavenumbers, cm⁻¹: 12, 18, 19, 31, 40, 67, 72, 79, 115, 133, 156, 162, 198, 200, 230, 244, 253, 290, 306, 314, 322, 336, 349, 369, 381, 407, 428, 464, 500, 510, 527, 533, 568, 584, 654, 672, 706, 716, 727, 778, 825, 831, 846, 860, 868, 899, 908, 935, 969, 977, 998, 1028, 1039, 1059, 1075, 1080, 1091, 1114, 1132, 1143, 1155, 1164, 1172, 1182, 1192, 1203, 1216, 1222, 1258, 1265, 1276, 1301, 1314, 1318, 1334, 1338, 1342, 1358, 1359, 1368, 1386, 1395, 1400, 1404, 1410, 1452, 1476, 1484, 1484, 1488, 1490, 1501, 1502, 1519, 1522, 1735, 2987, 3031, 3041, 3044, 3045, 3049, 3056, 3065, 3078, 3100, 3107, 3114, 3128, 3131, 3148, 3201, 3464, 3534, 3744, 3808, 3842
Zero-point energy: 896.3 kJ/mol
Entropy at 298.15 K (vibrations below 60 cm^-1 counted as 60): 646.9 J/(mol K)
Rotational constants (GHz): 0.453, 0.127, 0.107